## Enthalpies of isomers (computed, gas phase, 298.15 K)

### C16H24N2O3S2 (±4 kJ/mol)

isomer,enthalpy above the lowest of these (kJ/mol)
CN(C)c1cccc(NS(=O)(=O)[C@]23OCC[C@H]2CCC[C@H]3S)c1,0.0
COc1[nH]ccc1S[C@H]1CCC[C@H]2C[C@H]3NCO[C@H]3OCS[C@H]21,84.3
C#CC(C)(C#C)[C@H]1CC[C@@H]2CCN[C@](NO)(S(=O)(=O)CC)[C@@H]2S1,452.7

### C13H22N4O3S (±1.3 kJ/mol)

isomer,enthalpy above the lowest of these (kJ/mol)
CN[C@H]1Nc2c(C(C)=O)[nH]c(N(C)CS(C)(=O)=O)c2[C@@H]1C,0.0
CN[C@H]1Nc2c(C(C)=O)[nH]c(N(C)CS(C)(=O)=O)c2[C@H]1C,12.7

### C7H10O2 (±0.8 kJ/mol)

isomer,enthalpy above the lowest of these (kJ/mol)
C#C[C@H]1C[C@H](CO)CO1,0.0
C#C[C@H]1C[C@@H](CO)CO1,3.3

### C10H9ClO (±0.9 kJ/mol)

isomer,enthalpy above the lowest of these (kJ/mol)
O=C/C=C/Cc1ccc(Cl)cc1,0.0
O=C/C=C\Cc1ccc(Cl)cc1,12.0

### C8H12N6S (±3 kJ/mol)

isomer,enthalpy above the lowest of these (kJ/mol)
CCn1nncc1CSc1n[nH]c(C)n1,0.0
NN[C@H](Cc1cnns1)Cn1cccn1,141.6

### C7H14N2O2 (±2 kJ/mol)

isomer,enthalpy above the lowest of these (kJ/mol)
CC(C)CNC(=O)CC(N)=O,0.0
CC(=O)N/C=C\[C@H](O)N(C)C,159.9
CC(=O)CC(=N)OCN(C)C,192.1
CO/C(CCN)=N/C[C@H]1CO1,308.5

### C5H7ClF2O (±1.7 kJ/mol)

isomer,enthalpy above the lowest of these (kJ/mol)
O=C(CCCl)CC(F)F,0.0
O=CC[C@H](CCl)C(F)F,15.1
O=C[C@H](Cl)CCC(F)F,21.6
O/C(=C\CCl)CC(F)F,36.3
FC(F)[C@H](Cl)C[C@@H]1CO1,114.5

### C5H10F2O3S (±0.9 kJ/mol)

isomer,enthalpy above the lowest of these (kJ/mol)
C[S@](=O)C[C@@H](O)[C@H](O)C(F)F,0.0
C[S@](=O)C[C@@H](O)[C@@H](O)C(F)F,0.3
C[S@](=O)C[C@H](O)[C@H](O)C(F)F,0.7
C[S@](=O)C[C@H](O)[C@@H](O)C(F)F,1.5